# Tautomeric equilibria (computed, isolated molecules, 298.15 K, from a machine-learned potential, ±0.03 eV)

tautomer A: tautomer B, ΔH (A to B) (eV), ΔG (A to B) (eV)
- N=C(O)C(Cc1ccccc1)C(O)=NCN: NCNC(=O)C(Cc1ccccc1)C(N)=O, -1.100, -1.140
- NCNC(O)=C(Cc1ccccc1)C(N)=O: NCNC(=O)C(Cc1ccccc1)C(N)=O, -0.626, -0.678
- N=C(O)C(Cc1ccccc1)=C(O)NCN: NCNC(=O)C(Cc1ccccc1)C(N)=O, -1.088, -1.123
- NCNC(=O)C(Cc1ccccc1)=C(N)O: NCNC(=O)C(Cc1ccccc1)C(N)=O, -0.545, -0.555
- NCNC(O)C(=S)C[N+](=O)[O-]: NCNC(=O)C(S)C[N+](=O)[O-], -1.324, -1.359
- NCN=C(O)C(S)C[N+](=O)[O-]: NCNC(=O)C(S)C[N+](=O)[O-], -0.543, -0.572
- NCNC(O)C(S)=C[N+](=O)[O-]: NCNC(=O)C(S)C[N+](=O)[O-], -1.281, -1.324
- NCNC(O)=C(S)C[N+](=O)[O-]: NCNC(=O)C(S)C[N+](=O)[O-], -0.767, -0.800